**Effects of one substituent (calculated, isolated molecules, 298.15 K, ±0.6 kcal/mol)**

Bond dissociation enthalpy:

substituent,molecule,product,bond dissociation enthalpy (kcal/mol)
dimethylamino,CN(C)c1nccc([N+](=O)[O-])n1,CN(C)c1n[c]cc([N+](=O)[O-])n1 + [H],106.9
tert-butyl,CC(C)(C)c1nccc([N+](=O)[O-])n1,CC(C)(C)c1n[c]cc([N+](=O)[O-])n1 + [H],107.0
methyl,Cc1nccc([N+](=O)[O-])n1,Cc1n[c]cc([N+](=O)[O-])n1 + [H],107.8
acetamido,CC(=O)Nc1nccc([N+](=O)[O-])n1,CC(=O)Nc1n[c]cc([N+](=O)[O-])n1 + [H],108.3
chloromethyl,O=[N+]([O-])c1ccnc(CCl)n1,O=[N+]([O-])c1c[c]nc(CCl)n1 + [H],108.5

Proton affinity:

substituent,molecule,product,proton affinity (kcal/mol)
methyl,CCOC(=O)C(N)C#N,CCOC(=[OH+])C(N)C#N,197.8
methylthio,CSCOC(=O)C(N)C#N,CSCOC(=[OH+])C(N)C#N,198.1
methoxy,COCOC(=O)C(N)C#N,COCOC(=[OH+])C(N)C#N,198.6
cyclopropyl,N#CC(N)C(=O)OCC1CC1,N#CC(N)C(=[OH+])OCC1CC1,200.1
tert-butyl,CC(C)(C)COC(=O)C(N)C#N,CC(C)(C)COC(=[OH+])C(N)C#N,200.2

substituent,molecule,product,proton affinity (kcal/mol)
acetyl,CSCNC(=O)c1cccc(C(C)=O)c1,CSCNC(=[OH+])c1cccc(C(C)=O)c1,214.4
acetoxy,CSCNC(=O)c1cccc(OC(C)=O)c1,CSCNC(=[OH+])c1cccc(OC(C)=O)c1,216.6
methylthio,CSCNC(=O)c1cccc(SC)c1,CSCNC(=[OH+])c1cccc(SC)c1,218.8
amino,CSCNC(=O)c1cccc(N)c1,CSCNC(=[OH+])c1cccc(N)c1,218.9
dimethylamino,CSCNC(=O)c1cccc(N(C)C)c1,CSCNC(=[OH+])c1cccc(N(C)C)c1,221.5